Electron affinities of radicals, calculated (gas phase, 298.15 K, ±0.5 kcal/mol)

radical: anion, electron affinity (kcal/mol)
[CH2]C(=O)OC1CCC1=O: [CH2-]C(=O)OC1CCC1=O, 50.9
CC(=O)O[C]1CCC1=O: CC(=O)O[C-]1CCC1=O, 48.1
CC(=O)OC1C[CH]C1=O: CC(=O)OC1C[CH-]C1=O, 50.5
[O]C(=O)c1ccccc1NCC1CCCSC1: O=C([O-])c1ccccc1NCC1CCCSC1, 89.8
O=C(O)c1ccccc1[N]CC1CCCSC1: O=C(O)c1ccccc1[N-]CC1CCCSC1, 66.1